Calculated positions (Å) and forces (eV/Å, ±0.009), distorted molecules. Atoms in the order of the SMILES, hydrogens last

N[C@H](CBr)CCO:

Energy above the relaxed shape: 0.916 eV

{"atoms": ["N", "C", "C", "Br", "C", "C", "O", "H", "H", "H", "H", "H", "H", "H", "H", "H", "H"],
 "positions": [[-2.008, 0.845, 0.203], [-0.61, 0.473, 0.319], [0.416, 1.518, -0.264], [0.219, 1.416, -2.286], [-0.53, -0.943, -0.02], [0.957, -1.449, 0.002], [1.497, -1.21, 1.277], [-2.154, 1.821, 0.512], [-2.248, 0.951, -0.842], [-0.401, 0.6, 1.403], [0.274, 2.497, -0.004], [1.418, 1.182, -0.113], [-1.075, -1.62, 0.515], [-0.832, -1.049, -1.066], [1.01, -2.52, -0.122], [1.574, -0.856, -0.633], [2.322, -1.623, 1.412]],
 "forces": [[-1.088, 1.695, -2.364], [-0.223, 2.893, 2.524], [-0.878, -4.327, -2.133], [0.168, 0.371, 0.721], [4.275, -0.429, -3.166], [-0.864, 0.17, 0.91], [-1.416, 1.238, 1.651], [0.197, -0.743, 0.13], [0.491, -0.557, 1.871], [0.032, -0.305, -0.313], [-0.643, 2.231, 0.7], [0.62, 0.017, 0.232], [-1.771, -1.054, 1.878], [-0.118, -0.098, -0.069], [-0.114, -0.242, -0.973], [0.171, -0.14, -1.45], [1.159, -0.721, -0.149]]}

B(CCc1ccccc1)c1cccs1:

Energy above the relaxed shape: 7.382 eV

{"atoms": ["B", "C", "C", "C", "C", "C", "C", "C", "C", "C", "C", "C", "C", "S", "H", "H", "H", "H", "H", "H", "H", "H", "H", "H", "H", "H", "H"],
 "positions": [[-1.146, -0.647, 1.783], [0.065, -1.23, 2.117], [0.471, -2.314, 0.804], [0.923, -1.314, -0.478], [-0.141, -1.22, -1.549], [0.366, -0.325, -2.445], [1.475, 0.281, -2.511], [2.436, 0.033, -1.538], [2.274, -0.871, -0.682], [-1.293, 0.813, 1.26], [-2.354, 1.421, 0.913], [-2.369, 2.708, 0.456], [-0.97, 3.125, 0.539], [0.152, 1.959, 1.009], [-2.352, -1.424, 1.7], [-0.022, -1.932, 2.869], [0.927, -0.769, 2.171], [1.423, -3.112, 0.937], [-0.423, -2.828, 0.588], [-1.099, -1.569, -1.144], [-0.498, 0.059, -3.094], [1.651, 0.901, -3.67], [3.466, 0.425, -1.885], [3.047, -1.218, 0.036], [-3.3, 1.082, 1.012], [-3.045, 3.596, 0.128], [-0.52, 4.018, 0.107]],
 "forces": [[-7.077, 2.231, -2.481], [2.43, -6.378, -1.901], [3.614, 2.29, -0.749], [-2.904, -4.226, 0.14], [4.74, 0.092, 6.334], [-10.419, -0.775, -3.256], [5.155, 4.337, -4.068], [4.93, 5.475, -7.661], [-2.497, -5.183, 7.042], [6.195, -3.015, 1.766], [-4.961, 2.633, -1.324], [4.578, 5.322, -0.73], [-1.454, 0.511, -1.425], [-2.16, -1.458, 0.463], [2.494, 1.621, 0.323], [-0.093, -1.38, 1.97], [4.044, 3.024, 0.707], [-2.66, 2.291, 0.398], [-0.807, -0.77, -0.575], [0.079, 0.364, -1.412], [1.527, -0.649, -0.083], [-0.112, -1.475, 4.188], [-1.449, -0.501, 1.336], [-0.574, 0.4, -0.54], [-2.673, -2.285, 0.489], [0.521, -2.591, 0.727], [-0.464, 0.097, 0.319]]}

c1coc(C2=NOCC2)c1:

Energy above the relaxed shape: 0.263 eV

{"atoms": ["C", "C", "O", "C", "C", "N", "O", "C", "C", "C", "H", "H", "H", "H", "H", "H", "H"],
 "positions": [[2.138, -1.484, 1.61], [1.024, -1.201, 2.33], [0.121, -0.526, 1.571], [0.684, -0.376, 0.336], [-0.12, 0.326, -0.636], [0.318, 0.553, -1.822], [-0.642, 1.273, -2.534], [-1.923, 1.3, -1.809], [-1.477, 0.913, -0.367], [1.92, -0.946, 0.307], [3.008, -2.008, 1.965], [0.73, -1.398, 3.343], [-2.496, 0.425, -2.219], [-2.378, 2.18, -1.931], [-1.38, 1.801, 0.258], [-2.145, 0.214, 0.13], [2.578, -0.97, -0.543]],
 "forces": [[0.028, -0.003, -0.008], [-0.023, 0.017, -0.017], [0.03, -0.013, -0.012], [-0.033, -0.011, 0.055], [-0.216, 0.118, -0.184], [-0.4, 0.132, 0.005], [-0.266, 0.495, -0.236], [2.715, -5.702, 0.941], [-0.399, 0.653, -0.397], [-0.015, 0.006, 0.001], [-0.012, 0.007, -0.006], [-0.004, -0.008, 0.016], [0.129, 1.034, 0.205], [-1.545, 3.302, -0.48], [0.044, -0.048, 0.158], [-0.035, 0.022, -0.044], [0.0, 0.0, 0.004]]}

C[Si](C)(C)[C@@H]1CC[C@@H](C(=O)O)CC1:

Energy above the relaxed shape: 11.906 eV

{"atoms": ["C", "Si", "C", "C", "C", "C", "C", "C", "C", "O", "O", "C", "C", "H", "H", "H", "H", "H", "H", "H", "H", "H", "H", "H", "H", "H", "H", "H", "H", "H", "H", "H", "H"],
 "positions": [[-1.661, -0.675, -2.442], [-0.102, 0.485, -2.012], [1.215, 0.241, -3.289], [-0.572, 2.32, -2.439], [0.296, 0.372, -0.225], [0.768, -1.072, 0.014], [1.287, -1.291, 1.394], [0.348, -0.868, 2.273], [0.696, -1.018, 3.802], [1.936, -1.049, 4.176], [-0.393, -1.053, 4.732], [-0.219, 0.657, 1.939], [-0.85, 0.788, 0.745], [-1.355, -1.729, -2.404], [-2.59, -0.318, -1.77], [-2.191, -0.537, -3.453], [1.419, -1.041, -3.279], [0.702, 0.257, -4.378], [2.079, 0.919, -2.999], [-0.98, 2.416, -3.447], [-1.512, 2.467, -1.662], [-0.136, 2.875, -2.284], [1.124, 0.949, -0.107], [-0.205, -1.71, -0.107], [1.463, -1.331, -0.745], [1.608, -2.167, 1.594], [2.0, -0.658, 1.534], [-0.769, -1.659, 2.328], [0.079, -1.233, 5.471], [-0.817, 1.005, 2.805], [0.51, 1.22, 2.352], [-1.676, 0.045, 0.566], [-1.245, 1.855, 0.649]],
 "forces": [[-1.593, 2.026, -0.042], [-2.526, 1.502, -2.511], [-0.211, -4.143, -1.222], [-27.224, -31.097, -5.983], [-2.067, -1.776, -1.589], [-3.206, -0.841, -0.197], [-2.046, 1.235, -4.566], [-9.627, 0.683, 6.387], [3.62, 0.807, 0.432], [-5.616, -0.141, -0.994], [0.543, 0.738, -5.85], [-0.363, -4.139, 8.423], [-1.261, 0.896, -5.552], [-0.571, 0.195, 0.516], [2.176, -1.406, -0.787], [1.409, 0.046, 1.028], [0.341, 3.611, 0.167], [1.483, 0.81, 2.482], [-0.708, -1.177, -1.187], [-0.041, -0.228, 0.17], [1.817, -0.137, -2.02], [24.956, 30.549, 8.601], [2.355, 2.185, 0.689], [1.773, 0.629, -0.01], [0.686, -0.487, -0.624], [2.226, -6.245, 0.981], [5.229, 3.684, 0.556], [3.004, 2.179, -0.674], [1.99, -0.787, 4.261], [-1.143, -1.153, -0.067], [3.617, 2.497, -0.833], [0.513, 0.876, 0.502], [0.469, -1.391, -0.488]]}